Computed bond strengths (isolated molecules, 298.15 K, some bonds left out, ±2 kJ/mol):

COC(=O)c1csc(Br)n1:

| bond | radicals formed | bond dissociation enthalpy (kJ/mol) |
| --- | --- | --- |
| C-H | COC(=O)c1[c]sc(Br)n1 + [H] | 502 |
| C-C | CO[C]=O + Brc1n[c]cs1 | 451 |
| C-O | C[O] + O=[C]c1csc(Br)n1 | 422 |
| C-H | [CH2]OC(=O)c1csc(Br)n1 + [H] | 416 |
| C-O | [CH3] + [O]C(=O)c1csc(Br)n1 | 372 |
| C-Br | COC(=O)c1cs[c]n1 + [Br] | 328 |

O=CCCc1cccs1:

| bond | radicals formed | bond dissociation enthalpy (kJ/mol) |
| --- | --- | --- |
| C-H | O=CCCc1cc[c]s1 + [H] | 492 |
| C-H | O=CCCc1[c]ccs1 + [H] | 483 |
| C-H | O=CCCc1c[c]cs1 + [H] | 482 |
| C-C | [CH2]CC=O + [c]1cccs1 | 450 |
| C-H | O=C[CH]Cc1cccs1 + [H] | 382 |
| C-H | O=[C]CCc1cccs1 + [H] | 374 |
| C-H | O=CC[CH]c1cccs1 + [H] | 355 |
| C-C | [CH]=O + [CH2]Cc1cccs1 | 351 |
| C-C | [CH2]C=O + [CH2]c1cccs1 | 285 |

COC(O)C(=O)OCS(C)(=O)=O:

| bond | radicals formed | bond dissociation enthalpy (kJ/mol) |
| --- | --- | --- |
| O-H | COC([O])C(=O)OCS(C)(=O)=O + [H] | 461 |
| C-H | [CH2]S(=O)(=O)COC(=O)C(O)OC + [H] | 441 |
| C-O | COC(O)[C]=O + CS(=O)(=O)C[O] | 425 |
| C-H | COC(O)C(=O)O[CH]S(C)(=O)=O + [H] | 419 |
| C-H | [CH2]OC(O)C(=O)OCS(C)(=O)=O + [H] | 413 |
| C-C | CO[CH]O + CS(=O)(=O)CO[C]=O | 378 |
| C-O | CO[CH]C(=O)OCS(C)(=O)=O + [OH] | 375 |
| C-O | [CH3] + CS(=O)(=O)COC(=O)C([O])O | 364 |
| C-H | CO[C](O)C(=O)OCS(C)(=O)=O + [H] | 359 |
| C-O | C[O] + CS(=O)(=O)COC(=O)[CH]O | 318 |
| C-S | COC(O)C(=O)OC[S](=O)=O + [CH3] | 305 |
| C-S | [CH2]OC(=O)C(O)OC + C[S](=O)=O | 282 |

CC(=O)CNC(=S)NC1CC1:

| bond | radicals formed | bond dissociation enthalpy (kJ/mol) |
| --- | --- | --- |
| C-H | CC(=O)CNC(=S)NC1[CH]C1 + [H] | 459 |
| N-H | CC(=O)C[N]C(=S)NC1CC1 + [H] | 425 |
| C-H | CC(=O)CNC(=S)N[C]1CC1 + [H] | 419 |
| C-H | [CH2]C(=O)CNC(=S)NC1CC1 + [H] | 403 |
| N-H | CC(=O)CNC(=S)[N]C1CC1 + [H] | 397 |
| C-N | CC(=O)C[NH] + S=[C]NC1CC1 | 395 |
| C-N | CC(=O)CNC([NH])=S + [CH]1CC1 | 385 |
| C-N | CC(=O)CN[C]=S + [NH]C1CC1 | 368 |
| C-C | [CH3] + O=[C]CNC(=S)NC1CC1 | 368 |
| C-H | CC(=O)[CH]NC(=S)NC1CC1 + [H] | 341 |
| C-C | C[C]=O + [CH2]NC(=S)NC1CC1 | 334 |
| C-N | [CH2]C(C)=O + [NH]C(=S)NC1CC1 | 328 |

CC(CCC=O)P(C)(C)=O:

| bond | radicals formed | bond dissociation enthalpy (kJ/mol) |
| --- | --- | --- |
| C-H | [CH2]P(C)(=O)C(C)CCC=O + [H] | 428 |
| C-H | [CH2]C(CCC=O)P(C)(C)=O + [H] | 421 |
| C-H | CC([CH]CC=O)P(C)(C)=O + [H] | 408 |
| C-H | C[C](CCC=O)P(C)(C)=O + [H] | 402 |
| C-H | CC(C[CH]C=O)P(C)(C)=O + [H] | 381 |
| C-H | CC(CC[C]=O)P(C)(C)=O + [H] | 374 |
| C-C | C[CH]P(C)(C)=O + [CH2]CC=O | 363 |
| C-P | CC(CCC=O)[P](C)=O + [CH3] | 360 |
| C-C | [CH3] + CP(C)(=O)[CH]CCC=O | 357 |
| C-C | [CH2]CC(C)P(C)(C)=O + [CH]=O | 357 |
| C-P | C[CH]CCC=O + C[P](C)=O | 349 |
| C-C | [CH2]C(C)P(C)(C)=O + [CH2]C=O | 346 |

C=Cc1ccnc([N+](=O)[O-])n1:

| bond | radicals formed | bond dissociation enthalpy (kJ/mol) |
| --- | --- | --- |
| C-H | C=Cc1[c]cnc([N+](=O)[O-])n1 + [H] | 483 |
| C-C | [CH]=C + O=[N+]([O-])c1n[c]ccn1 | 480 |
| C-H | [CH]=Cc1ccnc([N+](=O)[O-])n1 + [H] | 469 |
| C-H | C=Cc1c[c]nc([N+](=O)[O-])n1 + [H] | 453 |
| C-H | C=[C]c1ccnc([N+](=O)[O-])n1 + [H] | 446 |
| C-N | C=Cc1ccn[c]n1 + O=[N+][O-] | 267 |